Conformers of C=CC(=O)/C=C\[C@@H](O)[S@](C)=O, computed (isolated molecules, atoms numbered as in the SMILES, hydrogens last, ±0.4 kJ/mol)

conformer	shape	energy above the lowest (kJ/mol)
1	C1-C2-C3-O4 1°; C2-C3-C5-C6 -167°; C5-C6-C7-O8 160°; C6-C7-O8-H18 158°; C6-C7-S9-C10 -49°; hydrogen bond O8-H···O11 1.97 Å	0.00
2	C1-C2-C3-O4 -169°; C2-C3-C5-C6 -161°; C5-C6-C7-O8 157°; C6-C7-O8-H18 158°; C6-C7-S9-C10 -48°; hydrogen bond O8-H···O11 1.96 Å	0.67
3	C1-C2-C3-O4 1°; C2-C3-C5-C6 176°; C5-C6-C7-O8 -19°; C6-C7-O8-H18 32°; C6-C7-S9-C10 168°; hydrogen bond O8-H···O4 1.67 Å	6.33